Relaxed molecules: computed positions (Å); atoms in the order of the SMILES, hydrogens last

**C=CO[C@H](/C=C/C(C)=O)c1cccs1**

Double bonds: C1=C2, C5=C6, C7=O9
Aromatic bonds: C10:C11, C10:S14, C11:C12, C12:C13, C13:S14

Angles: C1–C2–O3 128°, C2–O3–C4 117°, O3–C4–C5 106°, O3–C4–C10 112°, C5–C4–C10 111°, C4–C5–C6 123°, C5–C6–C7 124°, C6–C7–C8 119°, C6–C7–O9 119°, C8–C7–O9 121°, C4–C10–C11 128°, C4–C10–S14 121°, C11–C10–S14 111°, C10–C11–C12 113°, C11–C12–C13 112°, C12–C13–S14 112°, C10–S14–C13 92°

C4 [C@H]: H18, C5, C10 anticlockwise seen from O3
C5=C6 E: C4 and C7 on opposite sides

26
C=CO[C@H](/C=C/C(C)=O)c1cccs1
C -1.461 -1.534 -2.805
C -0.757 -0.411 -2.940
O -0.234 0.376 -1.961
C -0.482 -0.015 -0.615
C -0.131 1.175 0.223
C -0.949 1.691 1.144
C -0.601 2.836 2.017
C 0.750 3.486 1.866
O -1.409 3.232 2.836
C 0.343 -1.206 -0.220
C -0.008 -2.222 0.624
C 1.054 -3.141 0.846
C 2.185 -2.797 0.164
S 1.970 -1.364 -0.747
H -1.679 -1.994 -1.854
H -1.812 -2.022 -3.699
H -0.527 0.010 -3.908
H -1.540 -0.260 -0.487
H 0.859 1.582 0.056
H -1.938 1.281 1.308
H 0.875 3.871 0.853
H 0.831 4.299 2.579
H 1.545 2.761 2.042
H -0.989 -2.305 1.070
H 0.978 -4.017 1.472
H 3.127 -3.318 0.134

**COc1ccc(/C=C\N=[N+]=[N-])cc1**

Double bonds: C7=C8, N9=N10, N10=N11
Aromatic bonds: C3:C4, C3:C13, C4:C5, C5:C6, C6:C12, C12:C13

Angles: C1–O2–C3 117°, O2–C3–C4 116°, O2–C3–C13 125°, C4–C3–C13 120°, C3–C4–C5 120°, C4–C5–C6 122°, C5–C6–C7 118°, C5–C6–C12 117°, C7–C6–C12 125°, C6–C7–C8 131°, C7–C8–N9 123°, C8–N9–N10 115°, N9–N10–N11 173°, C6–C12–C13 121°, C3–C13–C12 120°

C7=C8 Z: C6 and N9 on the same side

22
COc1ccc(/C=C\N=[N+]=[N-])cc1
C 0.726 -1.040 3.793
O -0.531 -0.815 3.184
C -0.525 -0.464 1.872
C -1.777 -0.249 1.294
C -1.867 0.109 -0.036
C -0.725 0.267 -0.838
C -0.922 0.645 -2.235
C -0.032 0.847 -3.217
N 1.363 0.714 -3.038
N 2.047 0.941 -4.043
N 2.782 1.122 -4.886
C 0.518 0.048 -0.240
C 0.624 -0.314 1.100
H 0.515 -1.306 4.823
H 1.344 -0.141 3.768
H 1.259 -1.859 3.307
H -2.660 -0.370 1.905
H -2.843 0.273 -0.473
H -1.954 0.783 -2.533
H -0.368 1.125 -4.208
H 1.420 0.158 -0.821
H 1.603 -0.475 1.522